Distorted molecules, calculated positions (Å) and forces (eV/Å, ±0.009). Atoms in the order of the SMILES, hydrogens last

# NCC(=O)O/N=C\c1ccc(Cl)cc1

Energy above the relaxed shape: 1.520 eV

N1: at (-4.626, 0.505, -1.564); force (-2.069, 0.361, 1.613)
C2: at (-3.216, 0.358, -1.549); force (0.925, 0.575, 0.453)
C3: at (-2.606, 0.165, -0.180); force (-1.482, 0.381, -0.699)
O4: at (-3.276, 0.211, 0.810); force (0.127, -0.206, 0.717)
O5: at (-1.286, 0.057, -0.070); force (1.518, -0.377, 0.219)
N6: at (-0.590, 0.009, -1.314); force (-2.559, 0.536, -0.363)
C7: at (0.648, 0.022, -1.166); force (2.480, -0.889, 1.003)
C8: at (1.512, -0.122, 0.032); force (2.263, -0.191, -3.863)
C9: at (1.140, -0.178, 1.315); force (-3.538, 0.162, 1.561)
C10: at (2.041, -0.281, 2.289); force (3.445, -0.353, 2.809)
C11: at (3.467, -0.344, 1.967); force (-6.318, 0.177, 5.424)
Cl12: at (4.524, -0.500, 3.184); force (2.230, -0.175, 2.440)
C13: at (3.786, -0.370, 0.747); force (6.963, -0.479, -5.680)
C14: at (2.907, -0.306, -0.241); force (-3.502, 1.122, -4.057)
H15: at (-4.906, 1.314, -0.944); force (0.518, -1.248, -1.022)
H16: at (-5.106, -0.310, -1.095); force (0.943, 1.119, -0.774)
H17: at (-2.871, -0.379, -2.218); force (0.136, -1.262, -0.661)
H18: at (-2.689, 1.221, -1.950); force (-0.314, 0.500, -0.091)
H19: at (1.185, -0.024, -2.107); force (-0.099, 0.124, -0.064)
H20: at (0.072, -0.162, 1.550); force (0.594, 0.125, 0.110)
H21: at (1.800, -0.343, 3.372); force (-0.080, 0.104, -1.053)
H22: at (4.905, -0.435, 0.463); force (-1.882, 0.015, 0.506)
H23: at (3.232, -0.281, -1.324); force (-0.299, -0.122, 1.471)

# CC(C)[C@H](c1ccccc1)c1ccc(Cl)cc1

Energy above the relaxed shape: 0.846 eV

C1: at (-2.746, 0.649, -0.926); force (0.023, -0.005, 0.027)
C2: at (-1.796, -0.427, -0.412); force (-0.024, -0.004, -0.026)
C3: at (-2.084, -1.751, -1.113); force (0.047, -0.020, 0.044)
C4: at (-0.329, -0.009, -0.622); force (0.003, -0.012, 0.012)
C5: at (0.646, -1.091, -0.197); force (-0.017, 0.018, 0.030)
C6: at (0.715, -1.518, 1.130); force (0.036, -0.012, -0.009)
C7: at (1.607, -2.513, 1.511); force (-0.028, 0.018, -0.003)
C8: at (2.450, -3.096, 0.569); force (0.019, -0.030, 0.010)
C9: at (2.392, -2.676, -0.754); force (-0.010, -0.001, -0.012)
C10: at (1.493, -1.682, -1.130); force (0.020, 0.003, -0.020)
C11: at (0.041, 1.305, 0.039); force (0.016, 0.021, 0.022)
C12: at (0.938, 2.162, -0.600); force (-0.132, -0.134, 0.100)
C13: at (1.354, 3.349, -0.012); force (0.364, 0.853, 0.304)
C14: at (0.863, 3.689, 1.240); force (0.531, 1.552, 0.818)
Cl15: at (1.477, 5.461, 2.141); force (-1.081, -3.098, -1.580)
C16: at (-0.036, 2.862, 1.900); force (0.230, 0.787, 0.491)
C17: at (-0.439, 1.677, 1.296); force (0.077, -0.027, -0.176)
H18: at (-2.609, 0.784, -2.000); force (0.000, 0.007, -0.018)
H19: at (-2.579, 1.609, -0.443); force (-0.008, 0.012, 0.004)
H20: at (-3.782, 0.358, -0.757); force (-0.009, -0.006, -0.004)
H21: at (-1.967, -0.570, 0.659); force (0.001, 0.000, 0.003)
H22: at (-1.905, -1.657, -2.186); force (0.003, 0.002, -0.020)
H23: at (-1.454, -2.556, -0.736); force (-0.020, 0.023, -0.011)
H24: at (-3.125, -2.037, -0.972); force (-0.017, 0.001, -0.003)
H25: at (-0.198, 0.131, -1.700); force (0.003, 0.005, -0.012)
H26: at (0.075, -1.066, 1.876); force (-0.006, 0.004, 0.009)
H27: at (1.645, -2.832, 2.543); force (0.006, 0.000, 0.001)
H28: at (3.145, -3.868, 0.866); force (-0.014, 0.019, -0.005)
H29: at (3.043, -3.122, -1.493); force (-0.005, 0.005, 0.005)
H30: at (1.449, -1.362, -2.164); force (0.001, -0.005, 0.001)
H31: at (1.325, 1.891, -1.573); force (0.020, 0.047, 0.008)
H32: at (2.050, 4.004, -0.515); force (-0.004, -0.027, -0.024)
H33: at (-0.412, 3.145, 2.872); force (-0.026, -0.032, 0.003)
H34: at (-1.147, 1.048, 1.817); force (0.006, 0.033, 0.030)